**Reaction thermochemistry, computed (isolated molecules, 298.15 K, machine-learned potential, ±0.7 kcal/mol)**

reaction: type | heat of reaction (kcal/mol) | ΔG (kcal/mol)
CC(=O)NN1CCOC(F)C1 + water, O -> acetic acid, CC(=O)O + NN1CCOC(F)C1: hydrolysis of the C(=O)-N bond | 3.3 | 2.0
CC(=O)NN1CCOC(F)C1 + methane, C -> ethane, CC + O=CNN1CCOC(F)C1: exchange of groups with methane | 9.0 | 8.8
CC(=O)NN1CCOC(F)C1 + chlorine, ClCl -> CC(=O)NN1CCOC(F)(Cl)C1 + hydrogen chloride, Cl: chlorination of a saturated carbon | -31.1 | -30.2
CC(=O)NN1CCOC(F)C1 + chlorine, ClCl -> CC(=O)NN1CC(F)OCC1Cl + hydrogen chloride, Cl: chlorination of a saturated carbon | -32.3 | -31.8